Reaction enthalpies from bond strengths, calculated (isolated molecules, 298.15 K, bond dissociation enthalpies in kcal/mol, machine-learned potential, ±0.5 kcal/mol)

CC(=O)OCC#CCC(C)C + Cl -> CC(=O)OCC#CC(Cl)C(C)C + [H][H]; broken C-H in CC(=O)OCC#CCC(C)C 89.8, Cl-H in Cl 103.0; formed C-Cl in CC(=O)OCC#CC(Cl)C(C)C 72.7, H-H in [H][H] 104.1; ΔH 192.8 - 176.8 = 16.0 kcal/mol